Calculated reaction thermochemistry (gas phase, 298.15 K, machine-learned potential, ±0.04 eV)

{"reaction": "CC(=O)CC(=O)Nc1cccc(C(C)(C)C)c1 + water, O = CC(=O)CC(=O)O + CC(C)(C)c1cccc(N)c1", "reaction_enthalpy_ev": 0.230, "delta_g_ev": 0.129}
{"reaction": "CC(=O)CC(=O)Nc1cccc(C(C)(C)C)c1 + chlorine, ClCl = CC(=O)CC(=O)Nc1cc(C(C)(C)C)ccc1Cl + hydrogen chloride, Cl", "reaction_enthalpy_ev": -1.289, "delta_g_ev": -1.261}
{"reaction": "CC(=O)CC(=O)Nc1cccc(C(C)(C)C)c1 + water, O = CC(O)(O)CC(=O)Nc1cccc(C(C)(C)C)c1", "reaction_enthalpy_ev": -0.324, "delta_g_ev": 0.218}
{"reaction": "CC(=O)CC(=O)Nc1cccc(C(C)(C)C)c1 + methanol, CO = COC(C)(O)CC(=O)Nc1cccc(C(C)(C)C)c1", "reaction_enthalpy_ev": -0.473, "delta_g_ev": 0.142}
{"reaction": "CC(=O)CC(=O)Nc1cccc(C(C)(C)C)c1 + methane, C = CC(=O)Nc1cccc(C(C)(C)C)c1 + acetone, CC(C)=O", "reaction_enthalpy_ev": 0.145, "delta_g_ev": -0.014}
{"reaction": "CC(=O)CC(=O)Nc1cccc(C(C)(C)C)c1 + hydrogen cyanide, C#N = CC(O)(C#N)CC(=O)Nc1cccc(C(C)(C)C)c1", "reaction_enthalpy_ev": -0.524, "delta_g_ev": 0.008}
{"reaction": "CC(=O)CC(=O)Nc1cccc(C(C)(C)C)c1 + hydroxylamine, NO = CC(CC(=O)Nc1cccc(C(C)(C)C)c1)=NO + water, O", "reaction_enthalpy_ev": -0.506, "delta_g_ev": -0.413}
{"reaction": "CC(=O)CC(=O)Nc1cccc(C(C)(C)C)c1 + chlorine, ClCl = CC(C)(C)c1cccc(NC(=O)CC(=O)CCl)c1 + hydrogen chloride, Cl", "reaction_enthalpy_ev": -1.038, "delta_g_ev": -1.003}